# Bonds broken and formed, computed (gas phase, 298.15 K, bond dissociation enthalpies in kJ/mol, ±2 kJ/mol)

N#Cc1nc(CN)co1 + Cl → NCl + Cc1coc(C#N)n1: ΔH 105 kJ/mol
  broken: N-C in N#Cc1nc(CN)co1 316, Cl-H in Cl 431
  formed: N-Cl in NCl 256, C-H in Cc1coc(C#N)n1 386